**Heats of reaction, calculated (gas phase, 298.15 K, machine-learned potential, ±3 kJ/mol)**

reaction: type, reaction enthalpy (kJ/mol)
SC1CCC=C1C1CC1 + chlorine (ClCl) -> SC1CC(Cl)C=C1C1CC1 + hydrogen chloride (Cl): chlorination of a saturated carbon, -133.1
SC1CCC=C1c1ccccc1 + hydrogen bromide (Br) -> SC1CCCC1(Br)c1ccccc1: addition of hydrogen bromide to the C=C bond, -47.6
C#CCc1cnn[nH]1 + chlorine (ClCl) -> C#CC(Cl)c1cnn[nH]1 + hydrogen chloride (Cl): chlorination of a saturated carbon, -98.9
C#CCn1ccnn1 + nitric acid (O[N+](=O)[O-]) -> C#CCn1nncc1[N+](=O)[O-] + water (O): nitration of the aromatic ring with nitric acid, -90.5